**Calculated enthalpies of homolysis of COC(=O)C=CC=N[Si](C)(C)C (gas phase, 298.15 K, ±0.02 eV)**

bond: radicals formed; enthalpy of homolysis (eV)
C-H: COC(=O)C=[C]C=N[Si](C)(C)C + hydrogen atom, [H]; 4.919
C-H: COC(=O)[C]=CC=N[Si](C)(C)C + hydrogen atom, [H]; 4.868
C-C: CO[C]=O + [CH]=CC=N[Si](C)(C)C; 4.570
C-H: [CH2][Si](C)(C)N=CC=CC(=O)OC + hydrogen atom, [H]; 4.373
C-O: methoxy radical, C[O] + C[Si](C)(C)N=CC=C[C]=O; 4.329
C-C: [CH]=CC(=O)OC + [CH]=N[Si](C)(C)C; 4.287
C-H: [CH2]OC(=O)C=CC=N[Si](C)(C)C + hydrogen atom, [H]; 4.280
N-Si: COC(=O)C=CC=[N] + C[Si](C)C; 4.046
C-Si: COC(=O)C=CC=N[Si](C)C + methyl radical, [CH3]; 3.998
C-H: COC(=O)C=C[C]=N[Si](C)(C)C + hydrogen atom, [H]; 3.992
C-O: methyl radical, [CH3] + C[Si](C)(C)N=CC=CC([O])=O; 3.812